Conformers, computed (gas phase, atoms numbered as in the SMILES, hydrogens last, from a machine-learned potential, ±0.1 kcal/mol)

**O/N=C/CCO[C@H]1CC[C@H]2[C@H](CC1)[C@@H]1OCCC[C@H]21**

| conformer | shape | relative energy (kcal/mol) |
| --- | --- | --- |
| 1 | H20-O1-N2-C3 -178°; N2-C3-C4-C5 108°; C3-C4-C5-O6 58°; C4-C5-O6-C7 -177°; C5-O6-C7-C8 68°; C11 on C14 axial; C10 on C19 axial | 0.00 |
| 2 | H20-O1-N2-C3 179°; N2-C3-C4-C5 -119°; C3-C4-C5-O6 -61°; C4-C5-O6-C7 177°; C5-O6-C7-C8 70°; C11 on C14 axial; C10 on C19 axial | 1.41 |
| 3 | H20-O1-N2-C3 179°; N2-C3-C4-C5 -115°; C3-C4-C5-O6 -176°; C4-C5-O6-C7 -173°; C5-O6-C7-C8 166°; C11 on C14 axial; C10 on C19 axial | 1.96 |
| 4 | H20-O1-N2-C3 -179°; N2-C3-C4-C5 -2°; C3-C4-C5-O6 179°; C4-C5-O6-C7 -87°; C5-O6-C7-C8 156°; C11 on C14 axial; C10 on C19 axial | 2.54 |
| 5 | H20-O1-N2-C3 180°; N2-C3-C4-C5 -2°; C3-C4-C5-O6 -174°; C4-C5-O6-C7 -72°; C5-O6-C7-C8 172°; C11 on C14 axial; C10 on C19 axial | 3.72 |

**O/N=C/CCO[C@H]1CC[C@H]2[C@H]3CCCO[C@H]3[C@@H]2CC1**

| conformer | shape | relative energy (kcal/mol) |
| --- | --- | --- |
| 1 | H20-O1-N2-C3 179°; N2-C3-C4-C5 -122°; C3-C4-C5-O6 46°; C4-C5-O6-C7 69°; C5-O6-C7-C8 80° | 0.00 |
| 2 | H20-O1-N2-C3 -179°; N2-C3-C4-C5 -121°; C3-C4-C5-O6 -61°; C4-C5-O6-C7 -86°; C5-O6-C7-C8 153° | 0.41 |
| 3 | H20-O1-N2-C3 179°; N2-C3-C4-C5 -118°; C3-C4-C5-O6 -64°; C4-C5-O6-C7 167°; C5-O6-C7-C8 -68° | 0.44 |
| 4 | H20-O1-N2-C3 179°; N2-C3-C4-C5 -113°; C3-C4-C5-O6 -176°; C4-C5-O6-C7 86°; C5-O6-C7-C8 81° | 0.70 |

**O/N=C/CCO[C@H]1CC[C@@H]2[C@H](CC1)[C@H]1OCCC[C@H]21**

| conformer | shape | relative energy (kcal/mol) |
| --- | --- | --- |
| 1 | H20-O1-N2-C3 180°; N2-C3-C4-C5 -117°; C3-C4-C5-O6 -59°; C4-C5-O6-C7 -173°; C5-O6-C7-C8 172°; C11 on C14 equatorial; C10 on C19 equatorial | 0.00 |
| 2 | H20-O1-N2-C3 179°; N2-C3-C4-C5 -115°; C3-C4-C5-O6 -173°; C4-C5-O6-C7 -177°; C5-O6-C7-C8 83°; C11 on C14 equatorial; C10 on C19 equatorial | 2.93 |
| 3 | H20-O1-N2-C3 -180°; N2-C3-C4-C5 116°; C3-C4-C5-O6 64°; C4-C5-O6-C7 -172°; C5-O6-C7-C8 86°; C11 on C14 equatorial; C10 on C19 equatorial | 4.11 |
| 4 | H20-O1-N2-C3 179°; N2-C3-C4-C5 -120°; C3-C4-C5-O6 -60°; C4-C5-O6-C7 -177°; C5-O6-C7-C8 87°; C11 on C14 equatorial; C10 on C19 equatorial | 4.22 |
| 5 | H20-O1-N2-C3 179°; N2-C3-C4-C5 -112°; C3-C4-C5-O6 -177°; C4-C5-O6-C7 -85°; C5-O6-C7-C8 150°; C11 on C14 equatorial; C10 on C19 equatorial | 4.49 |

**O/N=C/CCO[C@H]1CC[C@@H]2[C@@H]3CCCO[C@H]3[C@H]2CC1**

| conformer | shape | relative energy (kcal/mol) |
| --- | --- | --- |
| 1 | H20-O1-N2-C3 -179°; N2-C3-C4-C5 114°; C3-C4-C5-O6 174°; C4-C5-O6-C7 175°; C5-O6-C7-C8 152°; C10 on C11 equatorial; C17 on C16 equatorial | 0.00 |
| 2 | H20-O1-N2-C3 178°; N2-C3-C4-C5 -113°; C3-C4-C5-O6 66°; C4-C5-O6-C7 -93°; C5-O6-C7-C8 149°; C10 on C11 equatorial; C17 on C16 equatorial | 0.24 |
| 3 | H20-O1-N2-C3 -178°; N2-C3-C4-C5 -9°; C3-C4-C5-O6 -69°; C4-C5-O6-C7 138°; C5-O6-C7-C8 75°; C10 on C11 equatorial; C17 on C16 equatorial | 0.63 |
| 4 | H20-O1-N2-C3 179°; N2-C3-C4-C5 2°; C3-C4-C5-O6 180°; C4-C5-O6-C7 86°; C5-O6-C7-C8 87°; C10 on C11 equatorial; C17 on C16 equatorial | 1.09 |